Computed isomers (isolated molecules, 298.15 K)

C11H11NOS (±1 kJ/mol)

isomer                           relative enthalpy (kJ/mol)
C/C(=C\c1ccc(C#N)cc1)[S@@](C)=O  0.0
C/C(=C/c1ccc(C#N)cc1)[S@@](C)=O  13.3

C15H16N4O4S (±1.4 kJ/mol)

isomer                                          relative enthalpy (kJ/mol)
O=C(Nc1ccc(S)nn1)N[C@@]1(/C(O)=C/c2ccco2)CCOC1  0.0
O=C(Nc1ccc(S)nn1)N[C@@]1(/C(O)=C\c2ccco2)CCOC1  16.0

C7H12O5 (±2 kJ/mol)

isomer                      relative enthalpy (kJ/mol)
C[C@@H](CCC(=O)O)OC(=O)CO   0.0
COC(=O)[C@@](O)(CC(C)=O)OC  102.5

C4H8BNO3 (±1.7 kJ/mol)

isomer                     relative enthalpy (kJ/mol)
O=C1CC[C@@H](B(O)O)N1      0.0
NC(=O)/C=C\CB(O)O          15.2
CC(=O)N/C=C\B(O)O          18.1
N#C[C@@H](CCO)B(O)O        68.6
OC/C=C/C=N/B(O)O           104.6
COC[C@@H](C#N)B(O)O        114.5
N#CCCOCB(O)O               118.3
OC/N=C/C=C\B(O)O           150.8
OB(O)/C=N/C[C@@H]1CO1      231.5
O/N=C/[C@@H]1C[C@H]1B(O)O  271.9
CO/N=C/C=C\B(O)O           276.6
C=C[C@@H](CB(O)O)N=O       320.5

C6H6F3NO2 (±2 kJ/mol)

isomer                         relative enthalpy (kJ/mol)
O=C[C@@H]1CC(=O)N(C(F)(F)F)C1  0.0
CC(=O)O[C@@H](C#N)CC(F)(F)F    0.8
N#CCC/C(O)=C/OC(F)(F)F         75.8

C6H12OS (±0.8 kJ/mol)

isomer                relative enthalpy (kJ/mol)
OC[C@@H]1CCC[C@H]1S   0.0
OC[C@@H]1CCC[C@@H]1S  3.2

C8H12FN3O5S2 (±1.2 kJ/mol)

isomer                                                  relative enthalpy (kJ/mol)
CO[C@@H]1NS[C@@](F)([N+](=O)[O-])[C@@H]1SC/C=N/OC(C)=O  0.0
CO[C@@H]1NS[C@](F)([N+](=O)[O-])[C@H]1SC/C=N/OC(C)=O    11.2
CO[C@@H]1NS[C@@](F)([N+](=O)[O-])[C@H]1SC/C=N/OC(C)=O   12.2
CO[C@@H]1NS[C@@](F)([N+](=O)[O-])[C@@H]1SC/C=N\OC(C)=O  21.6

C11H15NO2S (±1 kJ/mol)

isomer                  relative enthalpy (kJ/mol)
CO/C(COc1ccccc1)=N/CSC  0.0
CO/C(COc1ccccc1)=N\CSC  13.9